## Reaction thermochemistry (calculated, gas phase, 298.15 K, machine-learned potential, ±3 kJ/mol)

| reaction | ΔH (kJ/mol) | ΔG (kJ/mol) | log10 K |
| --- | --- | --- | --- |
| CN(CC(=O)O)C(=O)CCN + methane (C) ⇌ CCCN + CN(C=O)CC(=O)O | 36 | 25 | -4.3 |
| CN(CC(=O)O)C(=O)CCN + water (O) ⇌ CNCC(=O)O + NCCC(=O)O | 23 | 17 | -2.9 |
| Nc1c[nH]c(O)n1 + nitric acid (O[N+](=O)[O-]) ⇌ Nc1nc(O)[nH]c1[N+](=O)[O-] + water (O) | -156 | -148 | 25.9 |
| Nc1c[nH]c(O)n1 + chlorine (ClCl) ⇌ Nc1nc(O)[nH]c1Cl + hydrogen chloride (Cl) | -111 | -110 | 19.2 |
| N#CCNC(=O)CC(=O)O + methylamine (CN) ⇌ CNC(=O)CC(=O)NCC#N + water (O) | -38 | -35 | 6.1 |
| N#CCNC(=O)CC(=O)O + chlorine (ClCl) ⇌ N#CCNC(=O)C(Cl)C(=O)O + hydrogen chloride (Cl) | -87 | -85 | 15.0 |
| CSCN(C)C(=O)CC(=O)O + methane (C) ⇌ acetic acid (CC(=O)O) + CSCN(C)C(C)=O | 8 | -7 | 1.3 |
| CSCN(C)C(=O)CC(=O)O ⇌ CSCN(C)C(C)=O + carbon dioxide (O=C=O) | -30 | -79 | 13.8 |
| CC(=O)OC=CC=NS(C)(=O)=O + hydrogen ([H][H]) ⇌ CC(=O)OCCC=NS(C)(=O)=O | -102 | -64 | 11.2 |
| CC(=O)OC=CC=NS(C)(=O)=O + hydrogen bromide (Br) ⇌ CC(=O)OC(Br)CC=NS(C)(=O)=O | -53 | -5 | 0.9 |
| C=CC=C(C(=O)C(N)=O)c1ccc(Cl)cc1 + nitric acid (O[N+](=O)[O-]) ⇌ C=CC=C(C(=O)C(N)=O)c1ccc(Cl)c([N+](=O)[O-])c1 + water (O) | -97 | -90 | 15.8 |
| C=CC=C(C(=O)C(N)=O)c1ccc(Cl)cc1 + hydrogen ([H][H]) ⇌ C=CC=C(c1ccc(Cl)cc1)C(O)C(N)=O | -76 | -39 | 6.8 |
| C=CC(N=C=O)N(C)C + chlorine (ClCl) ⇌ C=CC(N=C=O)N(C)CCl + hydrogen chloride (Cl) | -133 | -130 | 22.8 |
| C=CC(N=C=O)N(C)C + water (O) ⇌ CC(O)C(N=C=O)N(C)C | -62 | -15 | 2.6 |